Interaction energies of CS[C@@H](C)N=O and c1cnc[nH]1, S···N, computed (isolated molecules, molecules kept rigid in the shapes that they have in contact, zero with the same shapes far apart, ±0.1 kcal/mol)

| distance (Å) | interaction energy (kcal/mol) |
| --- | --- |
| 3.24 | -4.6 |
| 3.44 | -6.6 |
| 3.64 | -7.1 |
| 3.84 | -6.7 |
| 4.04 | -6.1 |
| 4.34 | -5.0 |
| 4.64 | -3.9 |
| 5.14 | -2.6 |
| 5.64 | -1.8 |
| 6.64 | -0.9 |
| 7.64 | -0.5 |
| 9.64 | -0.2 |